Computed positions (Å), relaxed molecules. Atoms in the order of the SMILES, hydrogens last

{"atoms": ["C", "C", "C", "O", "C", "C", "O", "C", "C", "C", "C", "C", "O", "H", "H", "H", "H", "H", "H", "H", "H", "H", "H", "H", "H"],
 "positions": [[-1.38, 0.34, -3.26], [0.14, 0.35, -3.05], [0.52, -0.49, -1.88], [0.78, -1.76, -2.26], [0.58, -0.12, -0.59], [0.29, 1.23, -0.1], [-0.14, 2.14, -0.79], [0.58, 1.49, 1.38], [0.25, 0.37, 2.29], [0.98, -0.44, 3.09], [0.07, -1.37, 3.68], [-1.15, -1.06, 3.18], [-1.07, 0.0, 2.33], [-1.63, 0.92, -4.15], [-1.88, 0.79, -2.41], [-1.74, -0.67, -3.4], [0.65, -0.05, -3.92], [0.47, 1.37, -2.88], [0.96, -2.29, -1.48], [0.87, -0.85, 0.15], [0.03, 2.4, 1.65], [1.64, 1.71, 1.47], [2.04, -0.37, 3.25], [0.28, -2.16, 4.38], [-2.14, -1.46, 3.33]]}

Bonds of each atom but hydrogen, with their lengths:
C1: C2 1.53, H14 1.09, H15 1.08, H16 1.08
C2: C1 1.53, C3 1.49, H17 1.08, H18 1.09
C3: C2 1.49, O4 1.35, C5 1.34
O4: C3 1.35, H19 0.96
C5: C3 1.34, C6 1.47, H20 1.08
C6: C5 1.47, O7 1.22, C8 1.53
O7: C6 1.22
C8: C6 1.53, C9 1.48, H21 1.10, H22 1.09
C9: C8 1.48, C10 1.35, O13 1.37
C10: C9 1.35, C11 1.43, H23 1.07
C11: C10 1.43, C12 1.35, H24 1.08
C12: C11 1.35, O13 1.36, H25 1.08
O13: C9 1.37, C12 1.36

Double bonds: C3=C5, C6=O7
Aromatic bonds: C9:C10, C9:O13, C10:C11, C11:C12, C12:O13

C3=C5 E: O4 and C6 on opposite sides

SMILES: CC/C(O)=C\C(=O)Cc1ccco1

{"atoms": ["O", "C", "C", "C", "C", "C", "O", "N", "O", "O", "C", "C", "H", "H", "H", "H", "H"],
 "positions": [[0.17, 3.78, -0.97], [-0.57, 3.01, -0.41], [-0.34, 1.55, -0.33], [-1.27, 0.75, 0.33], [-1.08, -0.62, 0.41], [0.05, -1.17, -0.17], [0.23, -2.55, -0.16], [0.89, -3.02, 1.05], [1.19, -2.2, 1.86], [1.04, -4.2, 1.03], [1.0, -0.39, -0.83], [0.79, 0.98, -0.91], [-1.49, 3.37, 0.09], [-2.15, 1.2, 0.77], [-1.79, -1.27, 0.91], [1.86, -0.86, -1.27], [1.5, 1.63, -1.42]]}

Bonds of each atom but hydrogen, with their lengths:
O1: C2 1.21
C2: O1 1.21, C3 1.48, H13 1.11
C3: C2 1.48, C4 1.39, C12 1.39
C4: C3 1.39, C5 1.39, H14 1.08
C5: C4 1.39, C6 1.38, H15 1.08
C6: C5 1.38, O7 1.39, C11 1.40
O7: C6 1.39, N8 1.46
N8: O7 1.46, O9 1.19, O10 1.19
O9: N8 1.19
O10: N8 1.19
C11: C6 1.40, C12 1.39, H16 1.07
C12: C3 1.39, C11 1.39, H17 1.09

Double bonds: O1=C2, N8=O9
Aromatic bonds: C3:C4, C3:C12, C4:C5, C5:C6, C6:C11, C11:C12

SMILES: O=Cc1ccc(O[N+](=O)[O-])cc1

{"atoms": ["O", "C", "C", "F", "F", "C", "O", "C", "C", "C", "C", "H", "H", "H", "H", "H", "H", "H", "H", "H", "H", "H", "H"],
 "positions": [[2.33, 1.2, -0.67], [1.09, 1.0, -1.3], [0.67, 2.24, -2.07], [0.54, 3.31, -1.25], [1.67, 2.54, -2.95], [0.07, 0.66, -0.23], [-1.18, 0.55, -0.91], [0.42, -0.62, 0.51], [-0.58, -0.95, 1.58], [-1.82, -1.75, 1.24], [-0.72, -2.35, 2.07], [2.94, 1.57, -1.31], [1.13, 0.18, -2.02], [-0.26, 2.1, -2.63], [0.03, 1.49, 0.48], [-1.8, 0.15, -0.3], [0.48, -1.44, -0.21], [1.41, -0.5, 0.95], [-0.72, -0.17, 2.33], [-1.92, -2.1, 0.22], [-2.75, -1.5, 1.74], [-0.92, -2.51, 3.12], [-0.1, -3.1, 1.6]]}

Bonds of each atom but hydrogen, with their lengths:
O1: C2 1.41, H12 0.96
C2: O1 1.41, C3 1.52, C6 1.52, H13 1.09
C3: C2 1.52, F4 1.35, F5 1.37, H14 1.09
F4: C3 1.35
F5: C3 1.37
C6: C2 1.52, O7 1.43, C8 1.52, H15 1.09
O7: C6 1.43, H16 0.96
C8: C6 1.52, C9 1.50, H17 1.09, H18 1.09
C9: C8 1.50, C10 1.51, C11 1.49, H19 1.09
C10: C9 1.51, C11 1.50, H20 1.08, H21 1.09
C11: C9 1.49, C10 1.50, H22 1.08, H23 1.08

C2 [C@H]: H13, C3, C6 anticlockwise seen from O1
C6 [C@@H]: H15, O7, C8 clockwise seen from C2

SMILES: O[C@H](C(F)F)[C@@H](O)CC1CC1